Computed electron affinities of radicals (gas phase, 298.15 K, machine-learned potential, ±0.02 eV)

radical,anion,electron affinity (eV)
[NH]Cc1ccnnc1,[NH-]Cc1ccnnc1,1.536
COCC([O])CCl,COCC([O-])CCl,2.509